## Tautomeric equilibria (computed, isolated molecules, 298.15 K, machine-learned potential, ±0.5 kcal/mol)

tautomer A: tautomer B | ΔH (A to B) (kcal/mol) | ΔG (A to B) (kcal/mol)
OCCc1cncc(=S)[nH]1: OCCc1cncc(S)n1 | -1.6 | -1.8
OCCC1=NC(=S)CN=C1: OCCc1cncc(S)n1 | -23.9 | -23.8
OCC=C1C=NCC(=S)N1: OCCc1cncc(S)n1 | -14.2 | -13.5
OCC=C1C=NCC(S)=N1: OCCc1cncc(S)n1 | -20.6 | -20.0
OCC=C1C=NC=CN1: OCCc1cnccn1 | -19.5 | -19.2
OCC=C1C=NN=CN1: OCCc1cnncn1 | -13.4 | -12.6
OCCc1csc(=S)[nH]1: OCCc1csc(S)n1 | 2.9 | 2.6